**Computed reaction thermochemistry (gas phase, 298.15 K, machine-learned potential, ±3 kJ/mol)**

reaction,type,heat of reaction (kJ/mol)
CSN1CCCC1 + ClCl -> ClCSN1CCCC1 + Cl,chlorination of a saturated carbon,-117.1
CSN1CCCC1 + ClCl -> CSN1CCC(Cl)C1 + Cl,chlorination of a saturated carbon,-134.5
CC(N)C(=O)OCC(=O)O + C -> CC(=O)O + COC(=O)C(C)N,exchange of groups with methane,7.2
CC(N)C(=O)OCC(=O)O + O -> CC(N)C(=O)O + O=C(O)CO,hydrolysis of the C(=O)-O bond,7.5